# Interaction energies of CCO (ethanol) and OCCO (ethylene glycol), O···H (calculated, gas phase, molecules kept rigid in the shapes that they have in contact, zero with the same shapes far apart, ±0.4 kJ/mol)

distance (Å)  energy (kJ/mol)
1.47          -8
1.67          -26
1.87          -29
2.07          -28
2.27          -24
2.57          -18
2.87          -13
3.37          -8
3.87          -5
4.87          -2
5.87          -1
7.87          0